Calculated positions (Å), relaxed positions (Å), forces (eV/Å, ±0.009) and work on the way back, half of force times distance (eV), a distorted molecule. Atoms in the order of the SMILES, hydrogens last

F[C@@H](Cl)COc1ccccc1:

atom x y z x0 y0 z0 Fx Fy Fz work
F1 0.64 0.88 3.63 0.53 0.75 3.69 0.53 -1.27 -0.07 0.05
C2 1.33 -0.21 3.04 1.28 -0.17 3.02 -0.11 1.87 -0.53 0.05
Cl3 1.48 -1.56 4.19 1.52 -1.58 4.07 -0.14 0.47 -0.30 0.01
C4 0.47 -0.63 1.74 0.57 -0.60 1.77 4.03 3.17 3.72 0.30
O5 0.65 0.45 0.99 0.57 0.51 0.91 -1.49 4.35 -5.86 0.42
C6 -0.01 0.42 -0.44 -0.02 0.36 -0.31 0.25 0.10 3.42 0.22
C7 -0.59 -0.77 -0.75 -0.67 -0.80 -0.72 0.61 -2.66 3.72 0.07
C8 -1.17 -0.82 -1.92 -1.23 -0.85 -2.00 -4.20 -3.06 -7.07 0.45
C9 -1.14 0.19 -2.88 -1.15 0.24 -2.85 -0.21 1.41 -0.85 0.02
C10 -0.52 1.40 -2.58 -0.49 1.39 -2.43 -0.43 2.05 -0.67 -0.07
C11 -0.17 1.57 -1.29 0.07 1.46 -1.17 5.47 -0.21 5.80 1.02
H12 2.37 0.23 2.81 2.25 0.27 2.82 -1.70 -1.18 0.15 0.08
H13 -0.44 -0.80 2.09 -0.44 -0.92 2.03 -4.14 -1.39 1.03 0.05
H14 1.11 -1.32 1.44 1.11 -1.44 1.32 1.82 -4.70 -1.87 0.39
H15 -0.71 -1.77 -0.14 -0.74 -1.66 -0.07 0.81 2.47 -0.73 0.10
H16 -1.76 -1.81 -2.35 -1.74 -1.75 -2.31 1.66 2.49 1.64 0.12
H17 -1.67 0.26 -3.83 -1.59 0.19 -3.84 0.06 -1.20 0.19 0.04
H18 -0.38 2.38 -3.15 -0.42 2.25 -3.09 -0.67 -1.98 -0.07 0.14
H19 0.58 2.35 -0.80 0.58 2.34 -0.82 -2.15 -0.73 -1.66 0.02

Sum of the work: 3.50 eV. Energy above the relaxed shape: 3.76 eV